# Computed dissociation curves of C#C[C@@H](O)CC and chloroform (ClC(Cl)Cl), C···Cl (isolated molecules, molecules kept rigid in the shapes that they have in contact, zero with the same shapes far apart, machine-learned potential, ±0.1 kcal/mol)

distance (Å): interaction energy (kcal/mol)
3.32: -2.2
3.52: -5.1
3.72: -5.7
3.92: -5.4
4.12: -4.7
4.42: -3.6
4.72: -2.6
5.22: -1.6
5.72: -1.0
6.72: -0.4
7.72: -0.2
9.72: -0.1